Geometry, computed (isolated molecules, Å, at the energy minimum)

36
C12H15N5O3S
O 2.965 2.774 2.068
C -0.886 -2.476 1.739
H 0.356 -3.750 -4.301
O 2.644 4.205 0.375
H -1.917 2.025 2.573
H 1.188 2.656 -1.371
O -0.567 -4.816 2.064
C 0.025 2.704 1.909
C -1.214 1.837 1.763
H -0.140 -5.110 -0.236
C 0.097 -3.232 -3.387
N -0.462 0.595 -1.017
H -1.225 2.343 -1.908
N 0.046 -3.976 -2.287
C -0.807 2.017 -0.953
S -2.143 2.189 0.250
H -1.772 -2.089 1.240
C 2.275 3.252 1.010
H -1.029 -2.505 2.814
C -0.172 -1.869 -3.389
H 1.294 1.402 0.783
H -0.069 -1.809 1.471
C 1.017 2.459 0.765
H 3.737 3.345 2.169
H -0.950 0.780 1.779
C 0.435 2.820 -0.597
C -0.476 -1.321 -2.154
H -0.262 3.758 1.921
H 0.510 2.475 2.859
H -0.146 -1.266 -4.282
C -0.284 -3.327 -1.160
H 0.180 3.879 -0.617
N -0.549 -2.031 -1.036
N -0.340 -4.140 -0.049
C -0.595 -3.879 1.295
N -0.766 0.081 -2.107
SMILES: CC(=O)Nc1nccc(/N=N/[C@@H]2C[C@@H](C(=O)O)CCS2)n1

36
C12H15N5O3S
H -4.634 0.997 -2.511
C 2.368 -0.529 2.250
H 1.054 -0.659 -1.261
H -0.003 1.638 -3.208
C 3.989 -0.250 4.186
N 1.061 -0.788 2.100
H 2.016 -0.653 4.226
H -4.004 -1.460 -1.871
N 3.258 -0.337 1.280
C -3.336 1.806 -1.017
H 5.044 0.903 2.723
H -2.985 -1.622 0.328
H 3.496 -0.246 -0.758
C 5.201 0.029 3.349
H 6.031 0.185 4.029
N -1.329 -0.413 -0.130
H -2.302 2.122 -0.892
O -0.437 -0.573 -3.074
N 2.763 -0.481 3.571
H -2.317 -1.951 -2.053
O 4.024 -0.282 5.398
S -3.751 0.601 0.267
C -2.972 -1.123 -1.780
O -0.954 1.599 -3.044
H -3.379 2.058 -3.144
N -0.766 -1.127 0.716
H 5.402 -0.802 2.677
C -2.747 0.036 -2.756
C 1.440 -0.612 -0.255
C 2.773 -0.390 0.035
C 0.623 -0.806 0.855
H -3.978 2.662 -0.816
C -3.582 1.271 -2.418
C -2.737 -0.775 -0.313
H -3.065 -0.322 -3.740
C -1.265 0.294 -2.949
SMILES: CC(=O)Nc1nccc(/N=N/[C@@H]2C[C@H](C(=O)O)CCS2)n1

49
C15H26BrN3O3Si
C -0.242 0.988 1.000
H 1.277 1.451 2.471
H -0.834 4.872 1.979
C 0.517 -3.694 -0.916
H -1.995 0.183 3.265
H 0.186 -1.352 0.066
N 0.205 -5.028 -1.116
C 0.438 -1.421 -2.010
N 0.539 -1.402 -4.559
H 1.366 -1.983 -4.553
H 1.619 2.103 0.888
C 0.412 -0.658 -3.320
H -2.922 2.956 -0.117
C 2.127 0.027 1.099
H -0.588 0.106 1.556
H 1.210 0.088 -3.292
H -0.525 -0.103 -3.371
H -3.360 3.649 1.448
H 2.419 0.388 -1.017
N 0.893 -3.406 0.308
H 0.004 4.306 0.540
H 1.830 -0.824 1.718
H 0.997 2.140 -1.231
C -0.032 1.809 -1.374
O 0.253 -6.755 0.479
H -0.050 -7.271 -0.276
H -3.603 1.926 1.139
C -1.485 2.063 3.510
H -0.182 1.610 -2.428
C 0.401 -5.512 0.065
Br -2.186 0.028 -0.875
C 2.010 -0.385 -0.360
H 2.581 -1.296 -0.538
H 3.163 0.262 1.347
C -2.939 2.769 0.955
H -0.256 -2.009 -4.699
H -0.529 1.925 4.031
C 1.233 1.220 1.404
O -2.350 0.940 3.735
Si -1.248 2.466 1.678
C 0.454 -2.764 -2.034
H 0.682 3.989 2.136
C 0.537 -0.665 -0.704
C -0.248 4.047 1.569
C -0.322 0.603 -0.491
O 0.805 -4.651 0.982
H -1.975 2.909 3.997
H 0.407 -3.276 -2.985
H -0.691 2.632 -1.100
SMILES: C[C@@]1(Br)[C@@H](/C(=C\c2noc(O)n2)CN)CCC[C@H]1[Si](C)(C)CO

27
C11H16
H 0.857 2.227 -1.880
C 2.434 5.425 -1.596
H -3.536 -3.511 1.909
C -2.845 -3.601 1.068
H 1.500 4.699 0.129
C 2.139 4.470 -0.716
H 3.172 2.775 0.075
C 1.470 2.094 -0.994
H 3.062 5.219 -2.453
C -1.387 -1.671 0.389
C -1.710 -2.646 1.252
H 3.295 2.970 -1.672
C -0.273 -0.765 0.569
H -3.207 -5.734 0.870
H -1.989 -1.536 -0.505
C 2.612 3.048 -0.823
H -1.807 -5.332 1.863
C 1.156 1.121 -0.126
C 0.042 0.214 -0.301
H 1.764 0.989 0.764
H -0.565 0.343 -1.192
H -1.711 -5.179 0.111
H 0.334 -0.895 1.460
H -3.401 -3.330 0.169
C -2.366 -5.048 0.971
H -1.101 -2.777 2.142
H 2.060 6.432 -1.483
SMILES: C=CC/C=C/C=C/C=C/CC

27
C11H16
H 2.691 0.920 3.543
H -3.065 -3.234 -0.629
H 0.067 2.987 0.843
H -2.242 -2.117 -3.374
C -2.026 -2.257 -2.312
H 4.441 1.057 3.339
H 0.167 -1.313 -0.978
C -3.179 -2.980 -1.677
C -4.309 -3.292 -2.309
H -5.116 -3.802 -1.804
H 4.126 2.542 1.385
C 2.020 2.715 1.524
H -4.452 -3.044 -3.353
H -1.248 1.398 -0.417
H 1.520 0.301 0.270
H 3.492 2.464 3.818
H 2.006 3.704 1.971
C -0.647 -0.596 -1.024
C 3.492 1.571 3.193
C 0.910 2.306 0.887
H -2.594 -0.213 -1.698
C -0.431 0.683 -0.383
C 0.713 1.023 0.243
H 3.283 1.034 1.116
H -1.121 -2.864 -2.238
C -1.780 -0.931 -1.659
C 3.282 1.937 1.724
SMILES: C=CC/C=C/C=C/C=C\CC

27
C11H16
C 3.637 -2.774 0.861
H -3.489 4.331 -1.103
H -3.630 2.721 -1.800
H 0.134 1.798 0.000
C -3.214 2.722 0.326
C 3.080 -2.020 -0.312
H -3.493 3.322 1.195
C 0.863 -0.844 -0.157
H -1.243 3.675 0.221
H -2.448 0.071 0.075
H -3.608 1.722 0.500
H 4.534 -4.359 -0.195
H 3.469 -1.000 -0.318
C 1.583 -1.970 -0.268
C -3.861 3.323 -0.922
C -0.585 -0.839 -0.087
H -4.943 3.377 -0.816
H -1.059 -1.814 -0.124
C -1.382 0.246 0.027
H 1.387 0.104 -0.116
C 4.322 -3.912 0.767
H 1.066 -2.925 -0.303
C -1.722 2.702 0.216
C -0.931 1.623 0.082
H 4.688 -4.423 1.645
H 3.413 -2.505 -1.233
H 3.432 -2.352 1.839
SMILES: C=CC/C=C/C=C\C=C/CC